**Effects of one substituent, calculated (isolated molecules, 298.15 K, ±0.5 kcal/mol)**

Bond dissociation enthalpy

substituent: molecule; product; bond dissociation enthalpy (kcal/mol)
azido: [N-]=[N+]=Nc1ccc(C2CC2)cc1; [N-]=[N+]=Nc1c[c]c(C2CC2)cc1 + [H]; 112.9
formyl: O=Cc1ccc(C2CC2)cc1; O=Cc1c[c]c(C2CC2)cc1 + [H]; 112.4
carbamoyl: NC(=O)c1ccc(C2CC2)cc1; NC(=O)c1c[c]c(C2CC2)cc1 + [H]; 112.3
cyclopropyl: c1cc(C2CC2)ccc1C1CC1; [c]1cc(C2CC2)ccc1C1CC1 + [H]; 111.8
propynyl: CC#Cc1ccc(C2CC2)cc1; CC#Cc1c[c]c(C2CC2)cc1 + [H]; 112.1
dimethylamino: CN(C)c1ccc(C2CC2)cc1; CN(C)c1c[c]c(C2CC2)cc1 + [H]; 111.6
hydroperoxy: OOc1ccc(C2CC2)cc1; OOc1c[c]c(C2CC2)cc1 + [H]; 112.1
dimethylphosphoryl: CP(C)(=O)c1ccc(C2CC2)cc1; CP(C)(=O)c1c[c]c(C2CC2)cc1 + [H]; 112.1
carboxymethyl: O=C(O)Cc1ccc(C2CC2)cc1; O=C(O)Cc1c[c]c(C2CC2)cc1 + [H]; 112.4
phenoxy: c1ccc(Oc2ccc(C3CC3)cc2)cc1; [c]1cc(Oc2ccccc2)ccc1C1CC1 + [H]; 112.0
tert-butyl: CC(C)(C)c1ccc(C2CC2)cc1; CC(C)(C)c1c[c]c(C2CC2)cc1 + [H]; 112.4
amino: (4-aminophenyl)cyclopropane, Nc1ccc(C2CC2)cc1; Nc1c[c]c(C2CC2)cc1 + [H]; 112.5
methylsulfinyl: CS(=O)c1ccc(C2CC2)cc1; CS(=O)c1c[c]c(C2CC2)cc1 + [H]; 112.2
trimethylsilyl: C[Si](C)(C)c1ccc(C2CC2)cc1; C[Si](C)(C)c1c[c]c(C2CC2)cc1 + [H]; 111.5
methoxy: (4-methoxyphenyl)cyclopropane, COc1ccc(C2CC2)cc1; COc1c[c]c(C2CC2)cc1 + [H]; 112.0
hydroxy: Oc1ccc(C2CC2)cc1; Oc1c[c]c(C2CC2)cc1 + [H]; 112.1

trifluoromethyl: O=C(CO)OCC(F)(F)F; [CH2]C(=O)OCC(F)(F)F + [OH]; 90.3
hydroxymethyl: O=C(CO)OCCO; [CH2]C(=O)OCCO + [OH]; 90.6
hydroxy: O=C(CO)OCO; [CH2]C(=O)OCO + [OH]; 90.4
ethynyl: C#CCOC(=O)CO; C#CCOC([CH2])=O + [OH]; 90.5
cyclopropyl: O=C(CO)OCC1CC1; [CH2]C(=O)OCC1CC1 + [OH]; 91.2
acetamido: CC(=O)NCOC(=O)CO; [CH2]C(=O)OCNC(C)=O + [OH]; 90.6
benzyl: O=C(CO)OCCc1ccccc1; [CH2]C(=O)OCCc1ccccc1 + [OH]; 91.0
carboxy: O=C(O)COC(=O)CO; [CH2]C(=O)OCC(=O)O + [OH]; 90.7
methoxy: COCOC(=O)CO; [CH2]C(=O)OCOC + [OH]; 91.3
tert-butyl: CC(C)(C)COC(=O)CO; [CH2]C(=O)OCC(C)(C)C + [OH]; 91.1
cyano: N#CCOC(=O)CO; [CH2]C(=O)OCC#N + [OH]; 89.8
amino: NCOC(=O)CO; [CH2]C(=O)OCN + [OH]; 91.2
acetoxy: CC(=O)OCOC(=O)CO; [CH2]C(=O)OCOC(C)=O + [OH]; 90.5
ethyl: CCCOC(=O)CO; [CH2]C(=O)OCCC + [OH]; 91.3
vinyl: C=CCOC(=O)CO; [CH2]C(=O)OCC=C + [OH]; 91.0
phenyl: O=C(CO)OCc1ccccc1; [CH2]C(=O)OCc1ccccc1 + [OH]; 91.1
fluoro: O=C(CO)OCF; [CH2]C(=O)OCF + [OH]; 90.2
acetyl: CC(=O)COC(=O)CO; [CH2]C(=O)OCC(C)=O + [OH]; 90.8
methoxycarbonyl: COC(=O)COC(=O)CO; [CH2]C(=O)OCC(=O)OC + [OH]; 90.8
bromo: O=C(CO)OCBr; [CH2]C(=O)OCBr + [OH]; 90.1

Proton affinity

substituent: molecule; product; proton affinity (kcal/mol)
acetyl: CC(=O)C(N)C(=O)O; CC(=O)C(N)C(O)=[OH+]; 199.9
carboxy: NC(C(=O)O)C(=O)O; NC(C(=O)O)C(O)=[OH+]; 197.4
vinyl: C=CC(N)C(=O)O; C=CC(N)C(O)=[OH+]; 201.6
acetoxy: CC(=O)OC(N)C(=O)O; CC(=O)OC(N)C(O)=[OH+]; 202.2
ethynyl: C#CC(N)C(=O)O; C#CC(N)C(O)=[OH+]; 198.5
fluoro: NC(F)C(=O)O; NC(F)C(O)=[OH+]; 188.0
propynyl: CC#CC(N)C(=O)O; CC#CC(N)C(O)=[OH+]; 203.3
methoxymethyl: COCC(N)C(=O)O; COCC(N)C(O)=[OH+]; 208.9
silyl: NC([SiH3])C(=O)O; NC([SiH3])C(O)=[OH+]; 204.3
benzyl: NC(Cc1ccccc1)C(=O)O; NC(Cc1ccccc1)C(O)=[OH+]; 207.3
4-fluorophenyl: NC(C(=O)O)c1ccc(F)cc1; NC(C(O)=[OH+])c1ccc(F)cc1; 202.9
4-aminophenyl: Nc1ccc(C(N)C(=O)O)cc1; Nc1ccc(C(N)C(O)=[OH+])cc1; 210.4
difluoromethyl: NC(C(=O)O)C(F)F; NC(C(O)=[OH+])C(F)F; 193.1
dimethylphosphino: CP(C)C(N)C(=O)O; CP(C)C(N)C(O)=[OH+]; 204.9
methyl: alanine, CC(N)C(=O)O; CC(N)C(O)=[OH+]; 200.0
nitro: NC(C(=O)O)[N+](=O)[O-]; NC(C(O)=[OH+])[N+](=O)[O-]; 186.9
hydroxymethyl: NC(CO)C(=O)O; NC(CO)C(O)=[OH+]; 205.1
chloro: NC(Cl)C(=O)O; NC(Cl)C(O)=[OH+]; 190.2
4-pyridyl: NC(C(=O)O)c1ccncc1; NC(C(O)=[OH+])c1ccncc1; 199.2
trifluoromethoxy: NC(OC(F)(F)F)C(=O)O; NC(OC(F)(F)F)C(O)=[OH+]; 189.5